## Reaction energies, calculated (isolated molecules, 298.15 K, ±3 kJ/mol)

| reaction | type | heat of reaction (kJ/mol) |
| --- | --- | --- |
| C=CCc1ccnc(CCl)n1 + chlorine, ClCl -> C=CCc1cc(Cl)nc(CCl)n1 + hydrogen chloride, Cl | chlorination of the aromatic ring | -129 |
| C=CCc1ccnc(CCl)n1 + hydrogen bromide, Br -> CC(Br)Cc1ccnc(CCl)n1 | addition of hydrogen bromide to the C=C bond | -86 |
| C=CCc1ccnc(CCl)n1 + chlorine, ClCl -> C=CCc1nc(CCl)ncc1Cl + hydrogen chloride, Cl | chlorination of the aromatic ring | -116 |
| C=CCc1ccnc(CCl)n1 + methane, C -> ethylene, C=C + CCc1ccnc(CCl)n1 | exchange of groups with methane | 19 |